Calculated electron affinities of radicals (gas phase, 298.15 K, from a machine-learned potential, ±0.02 eV)

radical: anion | electron affinity (eV)
CC#CCOC([O])=O: CC#CCOC(=O)[O-] | 3.767